# Tautomeric equilibria (calculated, isolated molecules, 298.15 K, ±1.5 to 3 kJ/mol)

tautomer A,tautomer B,ΔH (A to B) (kJ/mol),ΔG (A to B) (kJ/mol),B at equilibrium (%)
CC(C)c1nc(O)cs1,CC(C)=C1NC(=O)CS1,-1,-7,95
CC(C)c1nc(O)cs1,CC(C)=C1N=C(O)CS1,31,28,<1
CC(C)c1nc(O)cs1,CC(C)=C1NC(O)=CS1,103,97,<1
CC(C)c1nc(O)cs1,CC(C)C1=NC(=O)CS1,-5,-7,93
CC(=O)OCC(C)N(C)C,C=C(O)OCC(C)N(C)C,98,104,<1
Cc1c(C(=O)CF)cnc(C(N)=O)c1C(F)(F)F,Cc1c(C(O)=CF)cnc(C(N)=O)c1C(F)(F)F,25,25,<1
Cc1c(C(=O)CF)cnc(C(N)=O)c1C(F)(F)F,Cc1c(C(O)=CF)cnc(C(=N)O)c1C(F)(F)F,79,80,<1
Cc1c(C(=O)CF)cnc(C(N)=O)c1C(F)(F)F,Cc1c(C(=O)CF)cnc(C(=N)O)c1C(F)(F)F,54,55,<1
C=CC1CC=CC(=O)C1,C=CC1C=C(O)C=CC1,52,53,<1
C=CC1CC=CC(=O)C1,C=CC1C=CC=C(O)C1,46,47,<1
C=CC1CC=CC(=O)C1,C=CC1C=CCC(=O)C1,15,14,<1
C=CC1CC=CC(=O)C1,C=CC1C=CCC(O)=C1,48,47,<1
CC(C)(C)c1cocc1O,CC(C)(C)C1=COCC1=O,-27,-27,>99
Oc1ccc(S)cc1,O=C1C=CC(S)=CC1,75,74,<1
Oc1ccc(S)cc1,O=C1C=CC(=S)CC1,70,72,<1
Oc1ccc(S)cc1,OC1=CCC(=S)C=C1,102,104,<1